Calculated isomers (isolated molecules, 298.15 K):

C16H19N3O3S (±1.4 kJ/mol)

isomer: enthalpy above the lowest of these (kJ/mol)
- C#C[C@H]1CC[C@@](NC(C)=O)(NC(=O)Nc2ccccc2)[C@H](O)S1: 0
- C#C[C@H]1CC[C@@](NC(C)=O)(NC(=O)Nc2ccccc2)[C@@H](O)S1: 5
- C#C[C@H]1CC[C@](NC(C)=O)(NC(=O)Nc2ccccc2)[C@@H](O)S1: 16

C11H11FO (±1 kJ/mol)

- FC[C@@H]1C=C[C@H](c2ccco2)C=C1: 0
- FC[C@@H]1C=C[C@@H](c2ccco2)C=C1: 0

C15H29N3O2S (±4 kJ/mol)

- NC(=O)[C@H]1C[C@@H](CCO)N[C@@H](CSC2CCCCCC2)N1: 0
- CCO[C@]1(NC)CCO[C@@H]1CN[C@]12CCC[C@H]1CNCS2: 148
- CS[C@]1([C@H](N)C#N)CCC[C@@H](C(C)(C)CNO)C[C@H]1CO: 247

C13H16O (±1 kJ/mol)

- CO[C@H]1C=CCC[C@@H]1c1ccccc1: 0
- CO[C@H]1C=CCC[C@H]1c1ccccc1: 2

C8H9N3O3 (±1 kJ/mol)

- O=C/C(=N/O)c1cc(CCO)ncn1: 0
- O=C/C(=N\O)c1cc(CCO)ncn1: 11

C9H14O2 (±2 kJ/mol)

- CC(=O)/C(=C\CCO)C1CC1: 0
- CO/C=C(\CC(C)=O)C1CC1: 35
- COC/C(=C\C(C)=O)C1CC1: 45
- COC/C=C(\C(C)=O)C1CC1: 48
- COC/C(=C\[C@H]1CO1)C1CC1: 174
- COC/C=C(\C1CC1)[C@H]1CO1: 176

C7H12O2S (±0.8 kJ/mol)

- C#CCC[C@H](CO)[S@](C)=O: 0
- C#CCC[C@H](CO)[S@@](C)=O: 7

C14H17N3O5S2 (±1.4 kJ/mol)

- CS[C@H]1SCO[C@]2(C)[C@H]([C@H](C#N)c3cc([N+](=O)[O-])on3)OCC[C@H]12: 0
- CS[C@H]1SCO[C@]2(C)[C@H]1CCO[C@@H]2[C@@H](C#N)c1cc([N+](=O)[O-])on1: 5
- CS[C@H]1SCO[C@]2(C)[C@@H]1CCO[C@@H]2[C@@H](C#N)c1cc([N+](=O)[O-])on1: 6
- CS[C@H]1SCO[C@]2(C)[C@H]1CCO[C@H]2[C@@H](C#N)c1cc([N+](=O)[O-])on1: 17